**Bonds broken and formed, computed (isolated molecules, 298.15 K, bond dissociation enthalpies in kcal/mol, from a machine-learned potential, ±0.6 kcal/mol)**

CC(C)(C)CC(=O)c1cccc(F)c1 + BrBr → CC(C)(C)CC(=O)Br + Fc1cccc(Br)c1; broken C-C in CC(C)(C)CC(=O)c1cccc(F)c1 96.5, Br-Br in BrBr 46.0; formed C-Br in CC(C)(C)CC(=O)Br 69.4, C-Br in Fc1cccc(Br)c1 81.6; ΔH 142.5 - 151.0 = -8.5 kcal/mol

OB(O)CCCCl + ClCl → OB(O)CCC(Cl)Cl + Cl; broken C-H in OB(O)CCCCl 97.8, Cl-Cl in ClCl 57.8; formed C-Cl in OB(O)CCC(Cl)Cl 80.5, H-Cl in Cl 103.0; ΔH 155.6 - 183.5 = -27.9 kcal/mol